Conformers of C=C[C@H](CC)O/C=C/C#N (calculated, isolated molecules, atoms numbered as in the SMILES, hydrogens last, from a machine-learned potential, ±0.4 kJ/mol)

conformer	shape	relative energy (kJ/mol)
1	C1-C2-C3-C4 -110°; C2-C3-C4-C5 177°; C2-C3-O6-C7 -77°; C3-O6-C7-C8 1°	0.0
2	C1-C2-C3-C4 -110°; C2-C3-C4-C5 67°; C2-C3-O6-C7 -75°; C3-O6-C7-C8 1°	0.6
3	C1-C2-C3-C4 -121°; C2-C3-C4-C5 178°; C2-C3-O6-C7 -70°; C3-O6-C7-C8 179°	1.4
4	C1-C2-C3-C4 -121°; C2-C3-C4-C5 66°; C2-C3-O6-C7 -69°; C3-O6-C7-C8 179°	1.9
5	C1-C2-C3-C4 -114°; C2-C3-C4-C5 72°; C2-C3-O6-C7 -158°; C3-O6-C7-C8 0°	4.1